Calculated heats of reaction (gas phase, 298.15 K, from a machine-learned potential, ±0.6 kcal/mol):

| reaction | type | heat of reaction (kcal/mol) | Gibbs energy of reaction (kcal/mol) |
| --- | --- | --- | --- |
| O=CC1(Cl)CCN(Cl)C1 + Cl (hydrogen chloride) -> O=CC1CCN(Cl)C1 + ClCl (chlorine) | reverse of the chlorination of a saturated carbon | 29.1 | 28.0 |
| N#CC(O)C1CCN(O)C1 -> O=CC1CCN(O)C1 + C#N (hydrogen cyanide) | reverse of the addition of hydrogen cyanide to the carbonyl group | 15.9 | 3.7 |
| O=CC1CN([N+](=O)[O-])CC1Cl + Cl (hydrogen chloride) -> O=CC1CCN([N+](=O)[O-])C1 + ClCl (chlorine) | reverse of the chlorination of a saturated carbon | 28.7 | 27.8 |